Computed heats of reaction (isolated molecules, 298.15 K, ±0.03 eV):

reaction,type,reaction enthalpy (eV),Gibbs energy of reaction (eV)
COCC(C)OS(=O)(=O)O + C ⇌ CC(C)OS(=O)(=O)O + COC,exchange of groups with methane,0.395,0.257
COCC(C)OS(=O)(=O)O + O ⇌ COCC(C)O + O=S(=O)(O)O,hydrolysis of the sulfonate or sulfate,0.356,0.240
COCC(C)OS(=O)(=O)O + ClCl ⇌ COCC(CCl)OS(=O)(=O)O + Cl,chlorination of a saturated carbon,-1.064,-1.065
COCC(C)OS(=O)(=O)O + ClCl ⇌ COC(Cl)C(C)OS(=O)(=O)O + Cl,chlorination of a saturated carbon,-1.219,-1.237
N#CN1CCC(CO)C1 ⇌ N#CN1CCC(C=O)C1 + [H][H],loss of hydrogen from the alcohol,0.776,0.376
N#CN1CCC(CO)C1 + ClCl ⇌ N#CN1CCC(CO)C1Cl + Cl,chlorination of a saturated carbon,-1.419,-1.421
N#CN1CCC(CO)C1 + C ⇌ CC1CCN(C#N)C1 + CO,exchange of groups with methane,0.221,0.114
N#CN1CCC(CO)C1 + O ⇌ NC(=O)N1CCC(CO)C1,addition of water to the C≡N bond,-1.368,-0.879